Calculated positions (Å), relaxed molecules. Atoms in the order of the SMILES, hydrogens last

C[C@@H]1N[C@H]1C

C1: at (-0.302, 1.912, -0.054)
C2: at (-0.202, 0.491, -0.526)
N3: at (-1.247, -0.475, -0.141)
C4: at (0.115, -0.598, 0.417)
C5: at (0.884, -1.815, -0.006)
H6: at (0.663, 2.415, -0.120)
H7: at (-0.628, 1.945, 0.986)
H8: at (-1.017, 2.475, -0.653)
H9: at (0.124, 0.361, -1.552)
H10: at (-1.854, -0.039, 0.544)
H11: at (0.237, -0.297, 1.451)
H12: at (1.956, -1.655, 0.103)
H13: at (0.602, -2.679, 0.595)
H14: at (0.667, -2.043, -1.047)

Oc1nccc([SiH3])n1

O1: at (-2.192, 1.564, -1.454)
C2: at (-1.177, 0.750, -1.146)
N3: at (-0.672, 0.063, -2.167)
C4: at (0.337, -0.744, -1.858)
C5: at (0.836, -0.867, -0.565)
C6: at (0.232, -0.102, 0.425)
Si7: at (0.761, -0.126, 2.229)
N8: at (-0.792, 0.720, 0.126)
H9: at (-2.452, 1.993, -0.631)
H10: at (0.761, -1.310, -2.677)
H11: at (1.659, -1.531, -0.343)
H12: at (1.893, -1.063, 2.363)
H13: at (1.174, 1.228, 2.635)
H14: at (-0.367, -0.575, 3.063)

FC(F)(F)Oc1ccc(-c2cccs2)[nH]1

F1: at (-1.121, -3.925, 2.897)
C2: at (-0.959, -3.288, 1.755)
F3: at (-1.610, -3.946, 0.803)
F4: at (0.335, -3.302, 1.436)
O5: at (-1.426, -2.027, 1.924)
C6: at (-1.304, -1.201, 0.830)
C7: at (-2.105, -1.043, -0.266)
C8: at (-1.517, 0.003, -1.029)
C9: at (-0.391, 0.439, -0.365)
C10: at (0.578, 1.464, -0.697)
C11: at (1.905, 1.529, -0.353)
C12: at (2.552, 2.682, -0.872)
C13: at (1.709, 3.468, -1.603)
S14: at (0.123, 2.825, -1.645)
N15: at (-0.269, -0.316, 0.778)
H16: at (-2.987, -1.613, -0.492)
H17: at (-1.863, 0.380, -1.976)
H18: at (2.407, 0.760, 0.215)
H19: at (3.596, 2.908, -0.721)
H20: at (1.935, 4.385, -2.119)
H21: at (0.415, -0.186, 1.500)